Geometry and vibrations of Cc1cc(OC(=O)Sc2nsnc2F)c(C)c([C@H](N)P(C)C)c1Cl, C14H16ClFN3O2PS2, calculated (gas phase, Å, at the energy minimum)

Harmonic vibrations (cm^-1): 14, 22, 24, 42, 44, 51, 61, 70, 85, 107, 128, 155, 172, 175, 188, 194, 209, 214, 215, 224, 232, 240, 251, 272, 280, 287, 326, 332, 335, 361, 376, 402, 411, 451, 480, 494, 531, 553, 561, 588, 610, 615, 660, 662, 683, 691, 721, 733, 738, 773, 779, 823, 830, 831, 849, 851, 884, 892, 909, 922, 956, 969, 1013, 1044, 1058, 1064, 1080, 1107, 1134, 1139, 1170, 1175, 1231, 1258, 1305, 1313, 1314, 1329, 1349, 1401, 1420, 1421, 1426, 1439, 1467, 1468, 1476, 1480, 1482, 1488, 1496, 1504, 1523, 1554, 1613, 1649, 1661, 1796, 3025, 3028, 3041, 3046, 3104, 3113, 3114, 3115, 3116, 3125, 3137, 3137, 3151, 3198, 3509, 3603
Zero-point energy: 181.5 kcal/mol
Entropy at 298.15 K (vibrations below 60 cm^-1 counted as 60): 727.1 J/(mol K)
Rotational constants (GHz): 0.316, 0.085, 0.077

40
Cc1cc(OC(=O)Sc2nsnc2F)c(C)c([C@H](N)P(C)C)c1Cl C14H16ClFN3O2PS2
C 1.753 -3.524 -1.312
C 1.070 -2.438 -0.537
C -0.315 -2.353 -0.510
C -0.925 -1.345 0.207
O -2.330 -1.345 0.247
C -2.941 -0.576 -0.673
O -2.413 0.099 -1.502
S -4.693 -0.745 -0.402
C -5.215 0.305 -1.704
N -5.925 1.391 -1.476
S -6.254 2.059 -2.926
N -5.495 0.983 -3.891
C -4.986 0.091 -3.095
F -4.320 -0.940 -3.561
C -0.235 -0.379 0.925
C -1.025 0.678 1.651
C 1.173 -0.454 0.932
C 2.017 0.527 1.721
N 1.752 0.604 3.158
P 1.965 2.266 1.029
C 2.370 1.903 -0.725
C 3.609 2.811 1.629
C 1.780 -1.478 0.189
Cl 3.518 -1.613 0.140
H 2.407 -3.107 -2.077
H 1.015 -4.161 -1.794
H 2.373 -4.139 -0.661
H -0.923 -3.067 -1.047
H -1.447 0.283 2.576
H -0.424 1.554 1.875
H -1.854 1.021 1.035
H 3.055 0.215 1.627
H 1.932 -0.291 3.595
H 0.790 0.844 3.350
H 1.513 1.445 -1.218
H 3.235 1.244 -0.822
H 2.585 2.844 -1.231
H 4.406 2.156 1.272
H 3.804 3.827 1.289
H 3.600 2.805 2.717